Geometry (computed, isolated molecules, Å, at the energy minimum)

**COc1ccc(C[C@@H](N)CO)cc1, C10H15NO2**

Rotational constants (GHz): 2.507, 0.304, 0.297

28
C10H15NO2
H -1.5560 1.2595 -1.7244
C 1.0098 -1.1257 1.7020
C -0.9673 -1.1967 -0.2464
N -0.2298 2.5292 -0.7874
H -2.0533 -2.4371 1.1373
C 0.5688 -2.5395 4.0645
C 0.2028 -0.4700 -0.4984
H 0.6909 2.5354 -3.3156
O -0.4315 -2.5363 3.0655
H 0.7637 -1.5308 4.4322
C 1.1754 -0.4486 0.4914
H 1.4115 0.5860 -1.9072
H -0.6539 1.6046 -3.9877
H 2.0941 0.0993 0.3227
C -1.1523 -1.8724 0.9454
H 1.4975 -2.9741 3.6905
H -0.4921 2.1618 0.1180
C 0.3654 0.2923 -1.7837
H -1.1343 3.7965 -2.3494
H 0.1112 -0.3500 -2.6310
H 0.7669 2.7135 -0.7453
H -1.7430 -1.2363 -1.0011
C -0.3640 2.2634 -3.1699
O -1.1890 3.4048 -3.2293
H 0.1834 -3.1509 4.8732
C -0.1606 -1.8399 1.9294
C -0.5085 1.5491 -1.8369
H 1.7943 -1.0870 2.4416

**CP(C)[C@@H](CO)CB(O)O, C5H14BO3P**

Rotational constants (GHz): 1.825, 0.633, 0.546

24
C5H14BO3P
P 1.2402 0.2651 1.4015
H 1.3856 -2.1743 1.4316
H -0.1175 -1.6252 2.2027
B -0.5537 -0.9329 -2.2556
H 0.2783 2.2752 2.4066
H -0.6567 2.2783 0.2339
C 0.9470 -1.4180 2.0799
H 0.7635 2.0980 -0.8000
C 0.2701 1.2132 2.6450
O -0.2604 -1.0955 -3.5802
H 0.7992 -1.6506 -0.7277
H -0.7639 0.8668 2.7044
H 1.4355 -1.4918 3.0512
C 0.5221 -0.6719 -1.1341
C -0.1933 1.6493 -0.5298
H 0.6560 -0.9168 -3.7873
H 0.7374 1.0902 3.6219
O -0.9705 1.6685 -1.7209
H -2.4008 -1.3577 -2.6437
H -0.9239 -0.1513 0.3803
H 1.4395 -0.2510 -1.5573
O -1.8595 -1.1277 -1.8850
H -1.8023 1.2237 -1.5354
C 0.0281 0.2364 -0.0019

**CP(C)[C@@H](CO)CC(=O)O, C6H13O3P**

Rotational constants (GHz): 1.436, 0.880, 0.637

23
C6H13O3P
H 1.8303 1.0792 -1.7976
H -2.1551 -0.2186 -3.1104
C 1.8859 1.4289 -0.7680
H -0.1518 1.8377 2.3846
H 2.1967 2.4731 -0.7916
H 1.0920 -0.8321 0.7691
O -2.4076 -1.4196 -1.2072
H 0.0357 -2.3446 -0.7631
C -0.9876 -0.8031 1.3229
H -1.8657 -0.1998 1.0745
H 2.6380 0.8498 -0.2291
C 0.7094 1.8724 1.7198
C -1.3468 -1.0369 -1.6440
H -0.6652 -0.5237 2.3243
C -0.0171 -1.2799 -0.9878
P 0.2344 1.3270 0.0303
C 0.1445 -0.5037 0.3307
H 1.0490 2.9065 1.6701
H 1.5094 1.2576 2.1367
H -1.9251 -2.3237 0.6303
O -1.2524 -0.3432 -2.7885
H 0.7822 -1.0303 -1.6813
O -1.3333 -2.1730 1.3754

**CP(C)[C@@H](CO)C[Si](C)(C)C, C8H21OPSi**

Rotational constants (GHz): 1.216, 0.460, 0.403

32
C8H21OPSi
C 1.8475 -2.0044 -1.5436
Si 0.0625 -1.5901 -1.1832
H -1.1734 -0.8330 0.7633
O 2.5460 0.5173 0.6420
C -0.3336 3.3419 1.7180
C -0.6703 -0.5861 -2.5834
C 1.5276 1.1928 -0.0749
H -0.6049 3.8837 2.6237
H -2.1237 1.7020 3.3794
H 0.5818 3.7861 1.3303
H 1.6380 0.8794 -1.1129
H -1.7195 -0.3539 -2.3915
H 1.9161 -2.6229 -2.4407
C -0.8911 -3.1903 -1.0128
H 2.4150 0.7095 1.5760
H 2.4674 -1.1212 -1.6917
H -0.6206 -1.1412 -3.5217
H -0.8047 -3.7967 -1.9158
C -0.1431 -0.6543 0.4414
H -0.1431 0.3575 -2.7312
H -1.8613 0.0628 2.7925
P -0.0602 1.5734 2.1372
C -1.7941 1.1144 2.5228
H -1.1297 3.4650 0.9812
H -1.9516 -3.0043 -0.8362
H 1.6897 2.2755 -0.0480
H -0.5135 -3.7840 -0.1787
H -2.4605 1.3144 1.6810
C 0.1258 0.8562 0.4319
H 2.2823 -2.5658 -0.7154
H -0.5962 1.3542 -0.2271
H 0.4951 -1.1380 1.1881

**CP(C)[C@@H](CO)Cc1cccs1, C9H15OPS**

Rotational constants (GHz): 1.055, 0.540, 0.429

27
C9H15OPS
C -0.5296 0.1924 1.8271
C 2.8231 -0.6926 -1.9094
S 2.6872 -0.2597 0.5990
H 3.1155 -1.0917 -2.8682
C 3.3607 -1.1104 -0.7260
H -1.3390 -1.9786 0.3309
C -1.0448 -1.5718 -0.6370
H -3.6594 1.1196 -0.1751
H 1.2990 0.7907 -2.5381
H -1.5427 -2.1458 -1.4186
H 0.1540 -0.6401 1.6474
C -0.6696 1.0378 0.5780
H 0.1922 0.4790 3.6193
C 0.6718 1.6551 0.1345
H 0.4684 2.3903 -0.6446
H -1.5011 -0.2196 2.1139
C 1.8482 0.3276 -1.7318
C -3.2348 0.1166 -0.1976
O -0.0244 1.0295 2.8653
H -1.3308 1.8744 0.8281
C 1.6530 0.6685 -0.4200
H -3.2998 -0.3203 0.7993
H 0.0307 -1.6884 -0.7670
H 4.1204 -1.8561 -0.5642
H 1.1048 2.1840 0.9834
H -3.8363 -0.4849 -0.8791
P -1.5166 0.1946 -0.8497

**CP(C)C[C@@H](CO)OC(F)(F)F, C6H12F3O2P**

Rotational constants (GHz): 1.326, 0.415, 0.372

24
C6H12F3O2P
F -2.5158 -0.6052 -2.0752
C -0.1904 0.5005 -0.9688
H -0.2175 -1.4835 -0.1643
H -1.1582 0.7656 -0.5426
C -1.6264 0.0955 -2.7943
H 0.2191 2.3870 -1.8768
P 0.9579 -0.1886 1.5410
F -2.0716 1.3590 -2.8127
C -0.6870 -0.1236 2.3453
H 1.3629 -0.9279 -0.7163
H 1.1687 2.0976 0.7510
O 0.6121 2.5336 0.0955
H -1.2137 0.7751 2.0274
C 0.4578 -0.6242 -0.1839
H 0.7647 -2.6096 1.8890
H 1.6682 1.5071 -1.3801
H -0.5562 -0.0702 3.4254
H 1.7421 -1.8213 3.1449
C 0.6460 1.7687 -1.0907
H 2.4350 -2.1116 1.5510
H -1.2896 -1.0007 2.1035
C 1.5202 -1.8459 2.0790
O -0.3862 -0.0104 -2.3160
F -1.6422 -0.3673 -4.0313